Computed conformers of C=CCCC(=O)CCl (gas phase, atoms numbered as in the SMILES, hydrogens last, machine-learned potential, ±0.4 kJ/mol):

conformer	shape	energy above the lowest (kJ/mol)
1	C1-C2-C3-C4 -115°; C2-C3-C4-C5 -68°; C3-C4-C5-O6 -11°; C4-C5-C7-Cl8 35°	0.0
2	C1-C2-C3-C4 118°; C2-C3-C4-C5 179°; C3-C4-C5-O6 -9°; C4-C5-C7-Cl8 35°	0.7
3	C1-C2-C3-C4 -6°; C2-C3-C4-C5 -62°; C3-C4-C5-O6 134°; C4-C5-C7-Cl8 -51°	0.9
4	C1-C2-C3-C4 0°; C2-C3-C4-C5 -179°; C3-C4-C5-O6 6°; C4-C5-C7-Cl8 -25°	1.0
5	C1-C2-C3-C4 118°; C2-C3-C4-C5 175°; C3-C4-C5-O6 -5°; C4-C5-C7-Cl8 -59°	2.4